Interaction energies of ammonium ([NH4+]) and N-methylacetamide (CNC(C)=O), H···O (computed, gas phase, molecules kept rigid in the shapes that they have in contact, zero with the same shapes far apart, machine-learned potential, ±0.4 kJ/mol):

| distance (Å) | energy (kJ/mol) |
| --- | --- |
| 1.05 | -72.7 |
| 1.25 | -150.3 |
| 1.45 | -165.9 |
| 1.65 | -157.9 |
| 1.85 | -142.0 |
| 2.15 | -116.2 |
| 2.45 | -94.2 |
| 2.95 | -68.0 |
| 3.45 | -51.3 |
| 4.45 | -32.3 |
| 5.45 | -22.2 |
| 7.45 | -12.5 |